Computed isomers of C10H22NPSi (isolated molecules, 298.15 K, machine-learned potential, ±1 kJ/mol)

isomer,enthalpy above the lowest of these (kJ/mol)
C=C[C@H](N/C=C/P(C)C)[Si](C)(C)C,2
C=C[C@H](N/C=C\P(C)C)[Si](C)(C)C,0